Reaction thermochemistry, calculated (isolated molecules, 298.15 K, ±0.02 eV)

{"reaction": "SC1COO1 + ClCl = SC1(Cl)COO1 + Cl", "type": "chlorination of a saturated carbon", "heat_of_reaction_ev": -1.266}